One bond to hydrogen stretched or pressed, computed positions (Å) and forces (eV/Å, ±0.009). Atoms in the order of the SMILES, hydrogens last

molecule,bond,relaxed length (Å),length (Å),"force on H, away from its neighbour (eV/Å)",energy above the relaxed shape (eV)
N[C@@H]1NC(=O)[C@@H]1CCl,N1–H9,1.011,0.890,8.001,0.426
C=C[C@@H](OC)OC/C=C\NC(C)=O,C5–H18,1.090,1.003,3.691,0.147
CN(/C=C\C(F)(F)F)CCCO,C1–H13,1.089,0.958,6.369,0.364
CC[C@@H]1C=CCC[C@@H]1[S@@](C)=O,C5–H19,1.084,1.300,-4.089,0.544
CS/C(=C/c1ccco1)C1CC1,C1–H15,1.088,1.001,3.739,0.149
O=CCOCC1CC1,C5–H12,1.089,1.002,3.697,0.147
COP(=O)(OC)c1ccc(N(C)C)cc1,C6–H19,1.087,1.000,3.763,0.151

# N[C@@H]1NC(=O)[C@@H]1CCl

Positions:
N1 0.972 1.237 1.035
C2 -0.228 0.459 0.940
N3 -0.055 -0.896 1.446
C4 -0.479 -1.539 0.316
O5 -0.624 -2.698 0.034
C6 -0.698 -0.196 -0.407
C7 0.149 0.015 -1.628
Cl8 -0.047 1.683 -2.250
H9 1.646 0.853 0.599
H10 0.835 2.163 0.653
H11 -1.031 1.009 1.431
H12 0.155 -1.239 2.370
H13 -1.749 -0.018 -0.632
H14 1.208 -0.121 -1.424
H15 -0.145 -0.659 -2.425

Forces:
N1 -5.959 3.445 3.556
C2 -0.108 0.110 0.119
N3 0.028 -0.016 0.042
C4 -0.012 0.007 -0.021
O5 0.003 -0.015 -0.003
C6 -0.016 0.011 -0.008
C7 0.015 0.015 0.012
Cl8 -0.001 0.001 0.000
H9 6.118 -3.500 -3.790
H10 -0.082 -0.012 0.124
H11 -0.009 -0.037 -0.019
H12 -0.004 0.005 -0.018
H13 0.024 -0.005 0.011
H14 0.009 0.001 0.003
H15 -0.003 -0.010 -0.008

# C=C[C@@H](OC)OC/C=C\NC(C)=O

Positions:
C1 -1.775 0.624 -3.292
C2 -2.202 0.516 -2.037
C3 -1.367 -0.064 -0.942
O4 -1.054 0.916 0.049
C5 -0.162 1.904 -0.438
O6 -2.117 -1.059 -0.343
C7 -1.473 -1.745 0.742
C8 -0.176 -2.393 0.379
C9 1.027 -1.876 0.662
N10 1.219 -0.637 1.262
C11 2.464 -0.191 1.628
C12 2.502 1.224 2.150
O13 3.461 -0.875 1.522
H14 -0.791 0.276 -3.577
H15 -2.396 1.052 -4.065
H16 -3.187 0.855 -1.737
H17 -0.419 -0.455 -1.339
H18 -0.574 2.435 -1.183
H19 0.061 2.565 0.394
H20 0.766 1.449 -0.800
H21 -2.198 -2.499 1.038
H22 -1.350 -1.055 1.577
H23 -0.207 -3.343 -0.134
H24 1.949 -2.393 0.439
H25 0.436 -0.002 1.301
H26 3.189 1.266 2.989
H27 1.522 1.586 2.455
H28 2.889 1.872 1.365

Forces:
C1 0.027 -0.003 0.010
C2 -0.029 0.012 0.027
C3 0.013 0.012 -0.008
O4 -0.051 -0.099 0.076
C5 1.490 -1.797 2.556
O6 0.004 -0.007 0.013
C7 -0.025 -0.017 -0.016
C8 0.048 0.038 0.019
C9 -0.064 -0.016 -0.012
N10 0.006 -0.011 -0.004
C11 -0.013 0.025 0.002
C12 -0.018 -0.007 -0.009
O13 0.017 -0.013 0.002
H14 -0.004 -0.001 -0.009
H15 -0.006 0.006 -0.012
H16 0.020 -0.006 -0.011
H17 -0.003 0.003 0.004
H18 -1.547 1.936 -2.735
H19 0.045 -0.031 0.047
H20 0.049 -0.029 0.054
H21 0.010 0.017 -0.003
H22 0.005 0.002 0.009
H23 0.001 -0.018 -0.007
H24 0.006 0.000 0.002
H25 -0.001 0.002 -0.003
H26 0.007 0.001 0.008
H27 0.008 -0.005 0.002
H28 0.004 0.008 -0.003

# CN(/C=C\C(F)(F)F)CCCO

Positions:
C1 0.363 -1.826 0.214
N2 -0.579 -0.732 0.113
C3 -0.722 0.224 1.066
C4 -0.127 0.433 2.263
C5 0.999 -0.281 2.901
F6 1.425 0.398 3.975
F7 0.700 -1.525 3.341
F8 2.070 -0.435 2.093
C9 -1.135 -0.481 -1.204
C10 -0.131 0.126 -2.182
C11 0.387 1.476 -1.717
O12 -0.664 2.411 -1.506
H13 0.090 -2.512 -0.396
H14 0.352 -2.237 1.218
H15 1.385 -1.529 -0.028
H16 -1.477 0.954 0.797
H17 -0.498 1.259 2.846
H18 -1.512 -1.424 -1.602
H19 -1.981 0.194 -1.090
H20 -0.614 0.230 -3.158
H21 0.716 -0.551 -2.319
H22 1.117 1.867 -2.430
H23 0.886 1.377 -0.755
H24 -1.013 2.671 -2.361

Forces:
C1 1.778 4.281 3.870
N2 -0.015 0.120 0.109
C3 -0.022 0.028 -0.056
C4 -0.004 0.009 0.022
C5 0.016 -0.016 -0.019
F6 0.002 0.004 0.001
F7 0.002 0.000 0.007
F8 -0.006 0.005 0.015
C9 0.015 -0.013 0.000
C10 -0.002 0.017 0.003
C11 0.005 -0.004 -0.032
O12 -0.014 0.010 0.005
H13 -1.841 -4.542 -4.068
H14 0.039 0.077 0.032
H15 0.037 0.076 0.087
H16 0.009 -0.010 0.010
H17 0.000 -0.003 -0.002
H18 -0.011 -0.017 -0.016
H19 -0.002 -0.001 0.003
H20 0.004 -0.006 0.006
H21 0.004 -0.001 -0.003
H22 -0.010 -0.007 0.010
H23 0.009 0.000 0.017
H24 0.007 -0.004 -0.001

# CC[C@@H]1C=CCC[C@@H]1[S@@](C)=O

Positions:
C1 -3.161 0.526 -0.224
C2 -1.675 0.856 -0.187
C3 -0.789 -0.388 -0.348
C4 -1.059 -1.404 0.730
C5 -0.230 -1.653 1.747
C6 1.081 -0.951 1.946
C7 1.218 0.268 1.036
C8 0.715 -0.086 -0.359
S9 1.065 1.230 -1.563
C10 2.814 0.873 -1.771
O11 0.418 0.822 -2.837
H12 -3.415 -0.009 -1.140
H13 -3.758 1.436 -0.194
H14 -3.457 -0.093 0.623
H15 -1.437 1.360 0.752
H16 -1.454 1.554 -0.997
H17 -1.038 -0.831 -1.315
H18 -1.987 -1.958 0.663
H19 -0.551 -2.565 2.616
H20 1.185 -0.650 2.990
H21 1.897 -1.653 1.750
H22 2.257 0.600 1.016
H23 0.627 1.094 1.431
H24 1.238 -0.973 -0.733
H25 2.914 -0.149 -2.130
H26 3.348 1.024 -0.836
H27 3.179 1.570 -2.521

Forces:
C1 -0.003 -0.017 -0.007
C2 -0.024 0.013 -0.019
C3 0.075 0.049 0.011
C4 -0.100 -0.218 0.187
C5 -0.907 -2.536 2.427
C6 0.011 -0.145 0.170
C7 -0.053 -0.010 -0.048
C8 -0.010 0.009 -0.005
S9 0.005 0.010 -0.025
C10 -0.014 0.028 0.003
O11 0.000 -0.004 0.016
H12 0.006 0.005 0.008
H13 0.001 0.000 0.003
H14 -0.001 0.004 0.000
H15 0.004 0.004 0.011
H16 0.004 -0.012 0.008
H17 -0.005 -0.014 -0.009
H18 -0.002 0.010 -0.011
H19 1.011 2.865 -2.736
H20 0.002 -0.004 -0.018
H21 -0.013 0.000 0.003
H22 0.006 -0.019 0.015
H23 -0.008 0.015 0.009
H24 0.004 -0.008 0.005
H25 0.004 -0.012 0.001
H26 0.003 -0.008 -0.002
H27 0.002 -0.006 0.002

# CS/C(=C/c1ccco1)C1CC1

Positions:
C1 -2.027 1.712 2.289
S2 -1.973 1.835 0.501
C3 -0.824 0.588 0.062
C4 -0.280 -0.271 0.951
C5 0.705 -1.283 0.648
C6 1.577 -1.546 -0.373
C7 2.304 -2.717 0.004
C8 1.833 -3.081 1.220
O9 0.863 -2.224 1.632
C10 -0.507 0.533 -1.387
C11 0.467 1.515 -1.997
C12 -0.984 1.566 -2.371
H13 -2.695 2.501 2.621
H14 -2.428 0.750 2.604
H15 -1.119 1.853 2.685
H16 -0.578 -0.248 1.989
H17 1.710 -0.957 -1.261
H18 3.075 -3.215 -0.556
H19 2.065 -3.885 1.892
H20 -0.442 -0.478 -1.767
H21 1.176 1.138 -2.720
H22 0.837 2.293 -1.347
H23 -1.562 2.399 -2.005
H24 -1.272 1.206 -3.347

Forces:
C1 -3.241 -0.568 -1.355
S2 -0.042 0.014 -0.040
C3 0.022 -0.029 0.041
C4 -0.015 0.015 -0.022
C5 0.007 0.003 0.006
C6 -0.018 0.008 0.020
C7 0.019 -0.001 -0.030
C8 -0.020 -0.019 0.017
O9 0.004 0.014 -0.008
C10 0.005 0.004 -0.026
C11 -0.022 -0.018 -0.006
C12 0.009 -0.022 -0.012
H13 -0.064 0.002 -0.022
H14 -0.072 0.017 -0.031
H15 3.406 0.542 1.444
H16 -0.001 0.002 -0.007
H17 0.002 -0.005 0.003
H18 0.006 -0.003 0.003
H19 0.004 0.010 -0.004
H20 0.001 0.000 0.000
H21 0.004 0.002 0.000
H22 0.005 0.009 0.009
H23 -0.004 0.013 0.007
H24 0.004 0.010 0.012

# O=CCOCC1CC1

Positions:
O1 -0.437 -2.714 1.115
C2 0.199 -1.708 1.310
C3 1.411 -1.324 0.488
O4 1.765 0.029 0.616
C5 1.044 0.893 -0.249
C6 -0.415 1.020 0.075
C7 -1.416 0.083 -0.547
C8 -1.334 1.507 -1.011
H9 -0.042 -1.018 2.138
H10 2.252 -1.908 0.868
H11 1.242 -1.613 -0.554
H12 1.498 1.782 -0.163
H13 1.156 0.552 -1.286
H14 -0.631 1.366 1.077
H15 -1.041 -0.683 -1.212
H16 -2.267 -0.215 0.045
H17 -2.129 2.182 -0.734
H18 -0.896 1.692 -1.981

Forces:
O1 0.016 0.033 0.000
C2 -0.019 -0.034 0.012
C3 0.012 0.014 -0.032
O4 0.010 -0.109 0.031
C5 -1.606 -3.072 -0.354
C6 -0.034 -0.048 -0.013
C7 -0.004 0.003 -0.016
C8 -0.009 -0.003 0.000
H9 0.001 -0.003 -0.007
H10 -0.006 -0.004 0.007
H11 0.005 0.007 0.031
H12 1.674 3.279 0.333
H13 -0.039 -0.063 -0.010
H14 0.006 -0.002 0.005
H15 0.000 0.013 0.011
H16 -0.008 -0.002 0.003
H17 0.007 -0.008 -0.004
H18 -0.008 0.002 0.001

# COP(=O)(OC)c1ccc(N(C)C)cc1

Positions:
C1 -0.573 -3.591 1.362
O2 -1.108 -2.441 2.023
P3 -1.915 -1.399 1.128
O4 -2.911 -2.018 0.251
O5 -2.460 -0.431 2.249
C6 -3.524 -0.906 3.084
C7 -0.707 -0.418 0.283
C8 -0.818 -0.233 -1.094
C9 0.120 0.510 -1.794
C10 1.217 1.091 -1.133
N11 2.178 1.796 -1.826
C12 1.893 2.192 -3.189
C13 3.095 2.632 -1.080
C14 1.313 0.915 0.263
C15 0.371 0.169 0.949
H16 -1.365 -4.136 0.854
H17 0.187 -3.292 0.640
H18 -0.121 -4.209 2.130
H19 -4.269 -1.264 2.521
H20 -3.157 -1.682 3.752
H21 -3.867 -0.054 3.660
H22 -1.653 -0.679 -1.617
H23 -0.007 0.635 -2.857
H24 1.012 2.840 -3.265
H25 1.730 1.317 -3.817
H26 2.753 2.725 -3.585
H27 2.581 3.401 -0.493
H28 3.767 3.121 -1.779
H29 3.701 2.032 -0.403
H30 2.126 1.359 0.815
H31 0.473 0.046 2.018

Forces:
C1 -0.018 -0.008 -0.020
O2 0.008 -0.003 0.012
P3 -0.062 0.003 -0.029
O4 0.044 0.022 0.042
O5 0.099 0.023 -0.057
C6 2.602 1.269 2.063
C7 -0.022 -0.012 -0.001
C8 0.018 0.003 -0.018
C9 -0.039 -0.012 0.003
C10 0.040 0.011 0.030
N11 -0.003 -0.007 -0.005
C12 0.005 0.024 -0.024
C13 -0.011 0.016 0.001
C14 -0.031 -0.021 0.003
C15 0.032 0.031 -0.021
H16 0.007 0.006 0.009
H17 0.003 0.002 0.004
H18 0.004 -0.008 0.006
H19 -2.796 -1.338 -2.134
H20 0.054 0.020 0.057
H21 0.051 0.011 0.047
H22 0.005 0.003 0.007
H23 0.001 -0.001 -0.010
H24 0.018 -0.013 0.005
H25 0.000 0.006 0.006
H26 -0.022 -0.010 0.012
H27 0.005 -0.010 -0.006
H28 0.001 -0.004 0.002
H29 0.002 -0.002 0.002
H30 0.002 0.002 -0.001
H31 0.002 -0.005 0.017